Computed reaction energies (isolated molecules, 298.15 K, from a machine-learned potential, ±0.02 eV)

reaction	ΔH (eV)	ΔG (eV)
C=C(C)C=CC=CCl + hydrogen chloride, Cl ⇌ CC(C=CC=CCl)CCl	-0.359	0.090
C=C(C)C=CC=CCl + methane, C ⇌ isoprene, C=CC(=C)C + CC=CCl	0.398	0.299
C=C(C)C=CC=CCl + water, O ⇌ C=C(C)CC(O)C=CCl	-0.089	0.398
C=C(C)C=CC=CCl + ethylene, C=C ⇌ CC1=CC(C=CCl)CCC1	-1.516	-0.920
CC(=O)C#N + methylamine, CN ⇌ CN=C(C)C#N + water, O	-0.336	-0.276
CC(=O)C#N + hydroxylamine, NO ⇌ CC(C#N)=NO + water, O	-0.628	-0.564
CC(=O)C#N + water, O ⇌ CC(=O)C(N)=O	-1.085	-0.595
CC(=O)C#N + methane, C ⇌ acetonitrile, CC#N + acetaldehyde, CC=O	-0.063	-0.103
Cc1nnn(CN)n1 + chlorine, ClCl ⇌ NCn1nnc(CCl)n1 + hydrogen chloride, Cl	-1.060	-1.021
Cc1nnn(CN)n1 + chlorine, ClCl ⇌ Cc1nnn(C(N)Cl)n1 + hydrogen chloride, Cl	-1.203	-1.170